Vibrations (computed, gas phase, harmonic)

OB(O)[C@H]1CN=NN1, C2H6BN3O2:

Vibrational wavenumbers, cm⁻¹: 70, 115, 164, 266, 351, 494, 538, 565, 609, 670, 684, 745, 861, 875, 944, 947, 977, 1024, 1046, 1063, 1086, 1195, 1261, 1296, 1333, 1397, 1410, 1469, 1489, 1588, 3026, 3044, 3155, 3575, 3797, 3855
Zero-point energy: 67.2 kcal/mol
Entropy at 298.15 K (vibrations below 60 cm^-1 counted as 60): 356.2 J/(mol K)
Rotational constants (GHz): 4.624, 1.406, 1.229

COC(CC(C)C)(OC)B(O)O, C7H17BO4:

Vibrational wavenumbers, cm⁻¹: 42, 87, 93, 108, 127, 131, 156, 173, 179, 231, 237, 254, 279, 310, 321, 352, 373, 422, 432, 466, 520, 552, 605, 685, 696, 735, 836, 854, 930, 955, 969, 979, 1007, 1030, 1072, 1096, 1108, 1160, 1171, 1182, 1185, 1190, 1207, 1224, 1246, 1280, 1314, 1374, 1395, 1407, 1422, 1433, 1456, 1468, 1475, 1485, 1496, 1501, 1506, 1508, 1512, 1515, 1525, 1528, 3010, 3025, 3029, 3030, 3034, 3038, 3078, 3081, 3099, 3102, 3104, 3109, 3114, 3142, 3143, 3794, 3852
Zero-point energy: 157.8 kcal/mol
Entropy at 298.15 K (vibrations below 60 cm^-1 counted as 60): 498.6 J/(mol K)
Rotational constants (GHz): 1.127, 0.750, 0.604

CC(=O)c1nccc(OC[C@H]2CC[C@H]3CC[C@H]32)n1, C14H18N2O2:

Vibrational wavenumbers, cm⁻¹: 23, 27, 31, 45, 73, 116, 144, 147, 154, 189, 226, 275, 300, 330, 362, 372, 414, 488, 511, 518, 531, 568, 583, 605, 639, 702, 730, 734, 747, 797, 820, 832, 857, 881, 899, 914, 944, 958, 972, 975, 995, 1002, 1005, 1011, 1024, 1038, 1046, 1080, 1100, 1106, 1136, 1173, 1184, 1191, 1199, 1225, 1243, 1253, 1261, 1272, 1277, 1294, 1304, 1309, 1328, 1339, 1351, 1364, 1370, 1385, 1394, 1422, 1432, 1468, 1475, 1476, 1480, 1493, 1496, 1510, 1516, 1603, 1629, 1773, 3024, 3041, 3048, 3053, 3058, 3064, 3081, 3087, 3091, 3100, 3105, 3108, 3127, 3131, 3138, 3170, 3187, 3230
Zero-point energy: 190.6 kcal/mol
Entropy at 298.15 K (vibrations below 60 cm^-1 counted as 60): 540.5 J/(mol K)
Rotational constants (GHz): 0.818, 0.227, 0.193

CC(=O)c1nccc(OC[C@H]2CC[C@@H]3CC[C@@H]32)n1, C14H18N2O2:

Vibrational wavenumbers, cm⁻¹: 24, 33, 37, 52, 81, 129, 140, 146, 163, 196, 218, 282, 291, 330, 365, 377, 412, 448, 489, 528, 540, 596, 599, 624, 670, 700, 732, 736, 750, 796, 821, 836, 857, 873, 890, 909, 943, 946, 973, 986, 993, 1002, 1006, 1016, 1026, 1042, 1046, 1057, 1087, 1106, 1111, 1167, 1184, 1189, 1196, 1218, 1242, 1254, 1258, 1264, 1278, 1292, 1301, 1309, 1322, 1330, 1342, 1358, 1366, 1394, 1399, 1424, 1433, 1467, 1475, 1479, 1480, 1494, 1500, 1511, 1514, 1602, 1629, 1770, 3040, 3047, 3050, 3052, 3058, 3059, 3079, 3085, 3098, 3100, 3112, 3113, 3127, 3132, 3150, 3171, 3187, 3230
Zero-point energy: 190.6 kcal/mol
Entropy at 298.15 K (vibrations below 60 cm^-1 counted as 60): 537.1 J/(mol K)
Rotational constants (GHz): 0.648, 0.310, 0.251

C#C[C@](N)(OC(F)(F)F)c1c(CC)nnc2snnc12, C10H8F3N5OS:

Vibrational wavenumbers, cm⁻¹: 34, 49, 58, 69, 98, 109, 120, 145, 171, 187, 216, 221, 247, 262, 314, 333, 362, 369, 389, 408, 435, 450, 479, 522, 531, 542, 556, 574, 619, 629, 646, 665, 668, 683, 689, 699, 716, 768, 775, 795, 818, 864, 891, 963, 972, 1007, 1034, 1071, 1100, 1151, 1177, 1199, 1236, 1249, 1274, 1279, 1289, 1330, 1352, 1359, 1375, 1408, 1432, 1500, 1505, 1518, 1554, 1588, 1668, 2183, 3046, 3080, 3127, 3130, 3178, 3458, 3546, 3663
Zero-point energy: 116.0 kcal/mol
Entropy at 298.15 K (vibrations below 60 cm^-1 counted as 60): 570.1 J/(mol K)
Rotational constants (GHz): 0.558, 0.225, 0.195

CC(=O)O[C@H](Br)CCCN, C6H12BrNO2:

Vibrational wavenumbers, cm⁻¹: 35, 46, 63, 73, 92, 144, 176, 211, 245, 262, 308, 351, 420, 450, 538, 596, 647, 722, 770, 838, 872, 895, 963, 996, 1022, 1032, 1067, 1071, 1119, 1151, 1173, 1219, 1253, 1288, 1321, 1325, 1365, 1393, 1399, 1413, 1435, 1478, 1480, 1487, 1492, 1531, 1660, 1818, 2996, 3035, 3064, 3065, 3070, 3088, 3129, 3143, 3169, 3183, 3504, 3592
Zero-point energy: 115.4 kcal/mol
Entropy at 298.15 K (vibrations below 60 cm^-1 counted as 60): 470.2 J/(mol K)
Rotational constants (GHz): 0.922, 0.701, 0.477